Computed positions (Å), relaxed molecules. Atoms in the order of the SMILES, hydrogens last

C=C[C@H](S)C[C@H](C=C)[N+](=O)[O-]

Positions:
C1 -2.183 0.964 2.645
C2 -2.045 0.218 1.550
C3 -1.131 0.574 0.424
S4 -2.083 0.786 -1.126
C5 -0.095 -0.523 0.188
C6 0.953 -0.186 -0.862
C7 1.966 -1.275 -1.020
C8 2.198 -1.877 -2.184
N9 1.685 1.067 -0.429
O10 1.765 1.979 -1.232
O11 2.156 1.072 0.700
H12 -1.628 1.884 2.769
H13 -2.852 0.673 3.442
H14 -2.610 -0.699 1.431
H15 -0.625 1.514 0.651
H16 -2.887 1.748 -0.664
H17 -0.594 -1.440 -0.133
H18 0.411 -0.730 1.131
H19 0.510 0.079 -1.818
H20 2.498 -1.565 -0.121
H21 1.674 -1.583 -3.083
H22 2.918 -2.678 -2.263

Bonds of each atom but hydrogen, with their lengths:
C1: C2 1.332, H12 1.082, H13 1.080
C2: C1 1.332, C3 1.493, H14 1.084
C3: C2 1.493, S4 1.831, C5 1.527, H15 1.091
S4: C3 1.831, H16 1.336
C5: C3 1.527, C6 1.521, H17 1.092, H18 1.090
C6: C5 1.521, C7 1.496, N9 1.514, H19 1.086
C7: C6 1.496, C8 1.331, H20 1.084
C8: C7 1.331, H21 1.081, H22 1.080
N9: C6 1.514, O10 1.218, O11 1.223
O10: N9 1.218
O11: N9 1.223

Angles: C1–C2–C3 123°, C2–C3–S4 110°, C2–C3–C5 111°, S4–C3–C5 108°, C3–C5–C6 115°, C5–C6–C7 112°, C5–C6–N9 109°, C7–C6–N9 108°, C6–C7–C8 123°, C6–N9–O10 118°, C6–N9–O11 117°, O10–N9–O11 125°

C3 [C@H]: H15, S4, C5 anticlockwise seen from C2
C6 [C@H]: H19, C7, N9 anticlockwise seen from C5

CC(=O)OCc1cccc(C(=O)OO)c1

Positions:
C1 0.276 -2.664 3.222
C2 1.095 -2.084 2.111
O3 1.680 -2.716 1.269
O4 1.091 -0.737 2.163
C5 1.804 -0.073 1.101
C6 0.944 0.079 -0.120
C7 1.003 -0.846 -1.162
C8 0.187 -0.706 -2.279
C9 -0.699 0.358 -2.370
C10 -0.761 1.286 -1.329
C11 -1.679 2.444 -1.361
O12 -1.794 3.285 -0.500
O13 -2.412 2.481 -2.491
O14 -3.288 3.617 -2.477
C15 0.057 1.147 -0.212
H16 -0.774 -2.432 3.045
H17 0.558 -2.215 4.171
H18 0.414 -3.738 3.249
H19 2.710 -0.630 0.876
H20 2.059 0.899 1.516
H21 1.683 -1.684 -1.082
H22 0.242 -1.429 -3.079
H23 -1.334 0.471 -3.235
H24 -3.049 4.005 -1.608
H25 -0.010 1.882 0.579

Bonds of each atom but hydrogen, with their lengths:
C1: C2 1.497, H16 1.090, H17 1.087, H18 1.083
C2: C1 1.497, O3 1.204, O4 1.348
O3: C2 1.204
O4: C2 1.348, C5 1.441
C5: O4 1.441, C6 1.501, H19 1.087, H20 1.087
C6: C5 1.501, C7 1.395, C15 1.391
C7: C6 1.395, C8 1.390, H21 1.082
C8: C7 1.390, C9 1.388, H22 1.080
C9: C8 1.388, C10 1.396, H23 1.079
C10: C9 1.396, C11 1.478, C15 1.391
C11: C10 1.478, O12 1.209, O13 1.347
O12: C11 1.209
O13: C11 1.347, O14 1.435
O14: O13 1.435, H24 0.981
C15: C6 1.391, C10 1.391, H25 1.082

Angles: C1–C2–O3 126°, C1–C2–O4 111°, O3–C2–O4 124°, C2–O4–C5 115°, O4–C5–C6 111°, C5–C6–C7 121°, C5–C6–C15 120°, C7–C6–C15 119°, C6–C7–C8 121°, C7–C8–C9 120°, C8–C9–C10 119°, C9–C10–C11 122°, C9–C10–C15 120°, C11–C10–C15 117°, C10–C11–O12 126°, C10–C11–O13 112°, O12–C11–O13 122°, C11–O13–O14 110°, C6–C15–C10 120°

CC#CN1CCN=N1

Positions:
C1 -0.191 2.938 1.744
C2 -0.136 1.785 0.851
C3 -0.075 0.845 0.099
N4 -0.066 -0.223 -0.730
C5 -0.331 -1.572 -0.226
C6 0.221 -2.380 -1.387
N7 1.172 -1.452 -2.048
N8 0.984 -0.290 -1.663
H9 0.703 3.548 1.625
H10 -1.059 3.560 1.535
H11 -0.240 2.616 2.782
H12 0.213 -1.744 0.706
H13 -1.395 -1.713 -0.063
H14 -0.543 -2.629 -2.123
H15 0.744 -3.287 -1.101

Bonds of each atom but hydrogen, with their lengths:
C1: C2 1.459, H9 1.089, H10 1.088, H11 1.088
C2: C1 1.459, C3 1.205
C3: C2 1.205, N4 1.352
N4: C3 1.352, C5 1.464, N8 1.406
C5: N4 1.464, C6 1.518, H12 1.093, H13 1.086
C6: C5 1.518, N7 1.484, H14 1.090, H15 1.085
N7: C6 1.484, N8 1.238
N8: N4 1.406, N7 1.238

Angles: C1–C2–C3 179°, C2–C3–N4 177°, C3–N4–C5 121°, C3–N4–N8 117°, C5–N4–N8 109°, N4–C5–C6 99°, C5–C6–N7 104°, C6–N7–N8 111°, N4–N8–N7 111°